**Calculated reaction enthalpies from bond strengths (isolated molecules, 298.15 K, bond dissociation enthalpies in kcal/mol, machine-learned potential, ±0.4 kcal/mol)**

C=CC1C=C1 + [H][H] → C=C + C1=CC1; broken C-C in C=CC1C=C1 103.1, H-H in [H][H] 104.1; formed C-H in C=C 110.5, C-H in C1=CC1 100.1; ΔH 207.2 - 210.6 = -3.4 kcal/mol